Proton affinities of CC(=O)CN=CCCO (computed, isolated molecules, 298.15 K, from a machine-learned potential, ±2 kJ/mol)

ion formed: atom, proton affinity (kJ/mol)
CC(=O)C[NH+]=CCCO: N, 957
CC(=[OH+])CN=CCCO: O, 895